Cube of single atoms of S, S19, computed

Start (Å):
S (0.00, -0.05, -0.12); S (2.07, 0.01, 0.03); S (4.14, -0.06, -0.06); S (4.33, 1.79, 0.15); S (4.38, 4.00, -0.13); S (2.78, 4.44, 0.02); S (0.61, 4.49, -0.11); S (-0.06, 2.94, -0.07); S (0.07, -0.02, 3.28); S (2.90, -0.00, 4.34); S (4.41, 0.69, 4.34); S (4.31, 2.71, 4.37); S (3.93, 4.48, 4.52); S (1.82, 4.38, 4.41); S (-0.03, 4.19, 4.37); S (0.04, 1.89, 4.47); S (4.31, -0.08, 2.24); S (4.39, 4.40, 2.11); S (0.02, 4.34, 2.26)

Relaxed: S10, S4, S3 and S2
Energy released: 21.7 eV, ±2%

Relaxed positions (Å):
S (-0.09, -0.05, -2.04); S (0.83, -0.22, -0.40); S (4.58, 0.63, 0.61); S (3.63, 2.16, -0.37); S (4.60, 3.87, 0.37); S (0.92, 5.10, -0.10); S (0.07, 3.44, -0.54); S (-1.54, 3.01, 0.40); S (-0.28, 0.80, 2.85); S (3.27, 1.40, 3.54); S (5.01, 1.13, 4.62); S (6.30, 2.48, 3.90); S (5.73, 4.28, 4.96); S (3.90, 4.09, 5.51); S (0.29, 3.06, 5.06); S (-0.27, 1.02, 4.75); S (3.30, -0.03, 2.07); S (3.63, 4.60, 1.88); S (0.55, 3.77, 3.32)

Heated to 2200 K, 1.5 ps at each temperature: S7, 2 S3 and 3 S2


Fish of single atoms of F and Li, Li7F7

Start (Å):
Li 3.32 0.79 0.03
F 1.78 1.47 -0.04
F 0.30 2.20 0.04
F -1.12 1.40 0.08
F -2.32 0.31 -0.00
Li -3.54 -0.79 -0.00
Li -4.77 -1.59 -0.06
F -4.70 0.02 0.01
Li -4.83 1.72 -0.14
Li -3.63 0.76 0.02
F -1.05 -1.52 0.07
Li 0.35 -2.29 -0.05
F 1.75 -1.49 -0.03
Li 3.16 -0.80 -0.02

Relaxed: Li7F7
Energy released: 33.3 eV, ±2%


Heart of single atoms of H and O, H12O8

Start (Å):
H 0.02 1.05 -0.07
H 0.49 1.87 -0.07
O 1.27 2.36 0.06
H 2.25 2.32 0.06
H 2.99 1.79 0.02
H 3.14 0.87 0.02
O 2.95 -0.21 0.04
O 2.36 -0.99 -0.10
O 1.71 -1.67 0.03
H 0.82 -2.17 -0.03
O 0.32 -3.16 0.12
O -0.79 -2.19 -0.01
H -1.66 -1.68 0.17
H -2.34 -1.02 0.03
H -2.89 -0.11 -0.03
H -3.34 0.73 -0.01
H -3.10 1.65 0.03
H -2.28 2.45 0.04
O -1.32 2.34 -0.01
O -0.46 2.01 -0.02

Relaxed: 2 H2O2, H2O, O3 and 3 H2 (hydrogen)
Energy released: 49.5 eV, ±2%

Relaxed positions (Å):
H -1.26 0.03 0.09
H 0.58 1.41 0.07
O 1.55 1.44 0.06
H 1.76 2.26 0.49
H 3.79 2.98 -0.66
H 4.16 3.51 -0.29
O 4.21 0.19 -0.98
O 3.15 -0.45 -1.19
O 2.81 -1.30 -0.31
H 0.90 -1.77 -0.73
O -0.01 -1.85 -1.05
O -0.73 -1.73 0.20
H -1.25 -2.54 0.19
H -3.07 -2.07 2.18
H -2.58 -1.51 2.16
H -4.32 1.92 0.76
H -3.68 1.70 1.07
H -2.72 1.67 -0.84
O -1.85 1.35 -1.12
O -1.29 1.00 0.16

Heated to 2200 K, 1.5 ps at each temperature: 2 H2O2, H2O (water), 3 H2 (hydrogen), O2 (oxygen) and O


Spiral of single atoms of C, C29

Start (Å):
C -0.48 0.88 0.01
C -1.58 -0.11 -0.03
C -1.13 -1.50 0.00
C 0.18 -2.35 -0.14
C 1.77 -1.98 0.09
C 2.72 -0.92 0.02
C 3.11 0.61 -0.06
C 2.65 2.21 0.04
C 1.58 3.32 -0.03
C 0.01 3.78 -0.05
C -1.63 3.83 0.01
C -2.99 2.94 -0.05
C -4.01 1.87 -0.00
C -4.70 0.43 -0.04
C -4.69 -1.25 0.04
C -4.07 -2.78 0.07
C -3.05 -4.06 0.04
C -1.88 -4.83 -0.06
C -0.28 -5.47 0.01
C 1.39 -5.45 0.06
C 3.05 -4.94 -0.00
C 4.27 -4.02 -0.05
C 5.28 -2.77 0.03
C 6.05 -1.35 -0.05
C 6.17 0.17 0.01
C 6.14 1.83 -0.04
C 5.42 3.24 0.05
C 4.70 4.52 0.02
C 3.56 5.75 0.02

Relaxed: C29
Energy released: 5628 kJ/mol, ±2%